## Conformers of C=C(C)N(C(=O)O)C(=O)O, computed (isolated molecules, atoms numbered as in the SMILES, hydrogens last, machine-learned potential, ±0.004 eV)

conformer	shape	relative energy (eV)
1	C1-C2-N4-C5 -86°; C2-N4-C5-O6 180°; N4-C5-O7-H16 -180°; C2-N4-C8-O9 0°; N4-C8-O10-H17 -1°; hydrogen bond O10-H···O6 1.66 Å	0.000
2	C1-C2-N4-C5 -76°; C2-N4-C5-O6 -175°; N4-C5-O7-H16 6°; C2-N4-C8-O9 -4°; N4-C8-O10-H17 -1°; hydrogen bond O10-H···O6 1.64 Å	0.073
3	C1-C2-N4-C5 -97°; C2-N4-C5-O6 1°; N4-C5-O7-H16 179°; C2-N4-C8-O9 -174°; N4-C8-O10-H17 -179°	0.276
4	C1-C2-N4-C5 -94°; C2-N4-C5-O6 -4°; N4-C5-O7-H16 180°; C2-N4-C8-O9 -2°; N4-C8-O10-H17 -180°	0.285
5	C1-C2-N4-C5 92°; C2-N4-C5-O6 -176°; N4-C5-O7-H16 -180°; C2-N4-C8-O9 179°; N4-C8-O10-H17 -180°	0.313

17
C=C(C)N(C(=O)O)C(=O)O conformer 1, 0.000 eV
C -0.594 -0.847 1.740
C -0.614 -0.027 0.698
C -1.487 1.169 0.530
N 0.281 -0.294 -0.411
C 1.565 0.175 -0.406
O 2.384 -0.005 -1.292
O 1.849 0.877 0.694
C -0.300 -0.957 -1.537
O -1.457 -1.258 -1.514
O 0.510 -1.194 -2.550
H 0.066 -1.701 1.770
H -1.250 -0.673 2.580
H -2.101 1.058 -0.363
H -2.139 1.287 1.392
H -0.881 2.069 0.421
H 2.764 1.162 0.589
H 1.404 -0.841 -2.340

17
C=C(C)N(C(=O)O)C(=O)O conformer 2, 0.073 eV
C -1.796 0.633 -0.395
C -0.489 0.413 -0.532
C 0.397 1.052 -1.550
N 0.165 -0.489 0.386
C 0.463 -0.099 1.683
O 1.084 -0.786 2.465
O 0.030 1.106 2.043
C 0.575 -1.742 -0.168
O 0.298 -2.000 -1.304
O 1.240 -2.538 0.639
H -2.303 1.329 -1.047
H -2.377 0.107 0.349
H -0.175 1.721 -2.188
H 0.858 0.282 -2.166
H 1.192 1.618 -1.062
H -0.512 1.483 1.337
H 1.349 -2.088 1.511

17
C=C(C)N(C(=O)O)C(=O)O conformer 3, 0.276 eV
C -0.802 1.829 -0.302
C 0.105 0.863 -0.240
C 1.538 0.972 -0.636
N -0.300 -0.435 0.268
C -0.009 -0.658 1.612
O 0.517 0.182 2.296
O -0.352 -1.870 2.051
C -0.824 -1.395 -0.595
O -1.294 -2.456 -0.299
O -0.730 -0.954 -1.867
H -1.820 1.661 0.016
H -0.532 2.806 -0.674
H 1.763 1.980 -0.975
H 2.179 0.737 0.213
H 1.761 0.271 -1.441
H -0.081 -1.878 2.976
H -1.118 -1.656 -2.402

17
C=C(C)N(C(=O)O)C(=O)O conformer 4, 0.285 eV
C -0.989 -0.546 1.780
C -0.824 -0.002 0.582
C -1.844 0.756 -0.195
N 0.469 -0.138 -0.066
C 1.347 0.923 0.147
O 1.023 1.904 0.764
O 2.566 0.745 -0.372
C 0.569 -1.197 -0.964
O -0.344 -1.959 -1.152
O 1.746 -1.286 -1.590
H -0.187 -1.081 2.266
H -1.936 -0.462 2.290
H -2.025 0.268 -1.152
H -2.781 0.805 0.355
H -1.492 1.771 -0.381
H 3.045 1.552 -0.146
H 1.655 -2.054 -2.166